## Tautomeric equilibria, computed (isolated molecules, 298.15 K, ±1.4 kJ/mol)

tautomer A: tautomer B; ΔH (A to B) (kJ/mol); ΔG (A to B) (kJ/mol); B at equilibrium (%)
OC1=CC(Cl)CO1: O=C1CC(Cl)CO1; -85.2; -84.1; >99
NCSC(O)=CBr: NCSC(=O)CBr; -66.4; -66.9; >99
OC(O)=C1NCC1Cl: O=C(O)C1NCC1Cl; -109.9; -106.6; >99